Calculated electron affinities of radicals (isolated molecules, 298.15 K, ±2 kJ/mol):

radical: anion, electron affinity (kJ/mol)
CCN1CC[C](C(N)=O)CC1: CCN1CC[C-](C(N)=O)CC1, 136.1
N#C[CH]OC(=O)c1cccc(C2CC2)c1: N#C[CH-]OC(=O)c1cccc(C2CC2)c1, 176.9
C[C](C=O)CCO: C[C-](C=O)CCO, 198.8
[CH2]S(=O)(=O)C(CC(F)F)=NC: [CH2-]S(=O)(=O)C(CC(F)F)=NC, 250.9
CCN1CCC(C([NH])=O)CC1: CCN1CCC(C([NH-])=O)CC1, 281.9
C=Cc1ccc2c(c1)[N]C(C=O)=N2: C=Cc1ccc2nc(C=O)[n-]c2c1, 348.0